Computed positions (Å) and forces (eV/Å, ±0.009), distorted molecules. Atoms in the order of the SMILES, hydrogens last

**O/C(=C/C(F)F)C[C@@H]1CO1**

Energy above the relaxed shape: 1.163 eV

atom  x (Å)   y (Å)   z (Å)   Fx (eV/Å)  Fy (eV/Å)  Fz (eV/Å)
O1    1.094   0.958   1.346   0.625      3.534      -2.803
C2    0.109   0.128   0.869   1.394      2.619      0.014
C3    0.134   -1.068  1.391   0.561      -3.291     1.918
C4    -0.893  -2.145  1.116   -0.182     2.193      -0.738
F5    -0.346  -3.175  0.378   -0.616     0.251      1.143
F6    -1.429  -2.535  2.305   0.442      -1.004     -0.304
C7    -0.792  0.788   -0.129  -2.481     -1.780     2.686
C8    -0.159  1.257   -1.310  3.490      0.358      -3.427
C9    1.204   0.813   -1.837  -1.241     -0.286     0.609
O10   1.068   2.085   -1.229  -0.594     0.070      0.761
H11   1.246   1.796   0.610   -0.641     -3.401     2.618
H12   0.953   -1.316  2.205   -1.779     0.548      -1.899
H13   -1.762  -1.723  0.548   0.785      -0.681     0.164
H14   -1.331  1.651   0.344   0.407      -0.772     -0.094
H15   -1.573  -0.008  -0.339  0.657      1.240      -0.368
H16   -0.771  1.660   -2.082  -0.626     0.194      -0.303
H17   1.407   0.835   -2.905  -0.104     -0.005     0.202
H18   1.753   0.077   -1.245  -0.095     0.213      -0.178

Bond to hydrogen, length, relaxed length, force on H away from its neighbour:
O1–H11 1.126 0.969 -4.330
C3–H12 1.181 1.081 -2.658
C4–H13 1.121 1.087 -0.948
C7–H14 1.122 1.095 -0.829
C7–H15 1.135 1.087 -1.254
C8–H16 1.064 1.084 0.653
C9–H17 1.087 1.081 -0.218
C9–H18 1.093 1.082 -0.288

**O=C/C=C/C=C/C=C\c1ccco1**

Energy above the relaxed shape: 0.470 eV

atom  x (Å)   y (Å)   z (Å)   Fx (eV/Å)  Fy (eV/Å)  Fz (eV/Å)
O1    3.482   4.429   2.771   -0.019     -0.160     -0.188
C2    3.018   3.564   2.046   -0.265     1.057      1.786
C3    1.784   2.867   2.324   0.550      0.957      0.830
C4    1.349   1.981   1.453   0.171      -0.846     -1.697
C5    0.165   1.244   1.572   -2.748     -2.177     -0.322
C6    -0.279  0.284   0.645   1.681      1.280      0.897
C7    -1.470  -0.503  0.837   0.506      0.977      -0.005
C8    -1.986  -1.412  0.009   0.664      -0.936     -1.552
C9    -1.417  -1.908  -1.256  -0.761     0.995      1.956
C10   -1.925  -2.813  -2.100  -3.536     -2.344     0.131
C11   -1.103  -2.957  -3.206  2.038      0.419      -0.915
C12   -0.082  -2.092  -2.950  1.327      0.827      -0.016
O13   -0.263  -1.434  -1.748  0.483      -0.253     -1.023
H14   3.518   3.286   1.159   0.770      -0.456     -1.432
H15   1.253   3.109   3.228   -0.099     0.054      0.203
H16   1.922   1.794   0.545   0.114      0.086      0.123
H17   -0.463  1.427   2.474   0.481      -0.176     -0.724
H18   0.376   0.099   -0.228  -0.606     0.113      0.573
H19   -2.030  -0.251  1.707   -0.373     0.042      0.601
H20   -2.908  -1.899  0.252   -0.314     -0.102     0.179
H21   -2.873  -3.394  -1.981  1.029      0.835      0.175
H22   -1.113  -3.625  -4.061  -0.364     0.214      0.346
H23   0.857   -1.794  -3.432  -0.729     -0.404     0.074

Bond to hydrogen, length, relaxed length, force on H away from its neighbour:
C2–H14 1.055 1.105 1.688
C3–H15 1.076 1.084 0.232
C4–H16 1.090 1.088 -0.057
C5–H17 1.114 1.086 -0.886
C6–H18 1.107 1.080 -0.829
C7–H19 1.065 1.084 0.697
C8–H20 1.071 1.083 0.357
C10–H21 1.118 1.076 -1.288
C11–H22 1.085 1.076 -0.401
C12–H23 1.097 1.074 -0.766

**N[C@@H](CC(F)F)C(=O)O**

Energy above the relaxed shape: 0.259 eV

atom  x (Å)   y (Å)   z (Å)   Fx (eV/Å)  Fy (eV/Å)  Fz (eV/Å)
N1    -1.461  -0.280  0.846   0.002      -0.017     0.003
C2    -0.045  -0.174  0.553   -0.049     -0.087     -0.033
C3    0.157   0.168   -0.924  0.047      0.126      -0.456
C4    -0.365  -0.927  -1.814  0.626      0.254      -1.963
F5    -0.167  -0.542  -3.246  -0.449     -0.829     3.192
F6    0.353   -2.066  -1.606  -0.228     0.462      -0.362
C7    0.661   0.875   1.393   0.070      0.006      -0.019
O8    0.108   1.728   2.035   -0.035     0.007      0.004
O9    2.000   0.760   1.319   -0.024     -0.007     -0.003
H10   -1.847  0.651   0.954   -0.007     0.001      -0.004
H11   -1.598  -0.741  1.736   -0.003     0.004      -0.009
H12   0.435   -1.133  0.748   0.003      0.001      0.020
H13   -0.380  1.088   -1.164  0.016      -0.016     0.002
H14   1.212   0.314   -1.150  -0.003     0.005      0.011
H15   -1.415  -1.160  -1.659  0.025      0.090      -0.387
H16   2.370   1.476   1.850   0.009      0.000      0.004

Bond to hydrogen, length, relaxed length, force on H away from its neighbour:
N1–H10 1.014 1.014 0.003
N1–H11 1.012 1.012 -0.009
C2–H12 1.090 1.090 0.004
C3–H13 1.092 1.092 -0.022
C3–H14 1.089 1.089 -0.005
C4–H15 1.087 1.087 -0.099
O9–H16 0.965 0.965 0.006

**CC(=O)N/C(=C/c1ccc(F)cc1)C1CC1**

Energy above the relaxed shape: 5.971 eV

atom  x (Å)   y (Å)   z (Å)   Fx (eV/Å)  Fy (eV/Å)  Fz (eV/Å)
C1    -1.113  1.750   4.233   0.218      -6.427     -0.825
C2    -0.317  1.253   2.989   3.846      -0.742     1.754
O3    0.946   1.365   3.054   -3.019     0.070      -0.895
N4    -1.001  0.545   2.026   8.419      1.465      -1.714
C5    -0.394  0.035   0.757   -5.680     -0.086     1.916
C6    0.853   0.119   0.389   1.782      3.406      4.407
C7    1.380   -0.404  -0.764  1.771      1.625      -2.805
C8    2.265   0.393   -1.396  4.431      1.014      -4.931
C9    2.963   -0.126  -2.769  0.171      7.690      5.970
C10   2.581   -1.302  -3.041  6.687      0.632      -9.617
F11   3.173   -1.681  -4.381  -1.305     -0.463     2.585
C12   1.682   -1.957  -2.483  -4.680     -9.794     -1.221
C13   1.063   -1.534  -1.470  -5.710     -0.289     9.285
C14   -1.593  -0.624  -0.012  3.013      -0.234     3.277
C15   -2.776  0.179   -0.338  -1.913     -2.529     -0.644
C16   -1.769  -0.354  -1.383  -0.508     3.729      -0.748
H17   -2.051  1.080   4.259   1.207      1.208      0.555
H18   -1.356  2.664   3.993   -1.500     5.049      -0.581
H19   -0.474  1.647   5.119   -0.427     0.090      -0.463
H20   -1.863  0.516   2.301   -6.482     -0.939     0.381
H21   1.585   0.856   1.026   -2.026     -2.221     -1.376
H22   2.618   1.424   -1.140  -0.616     -1.197     0.283
H23   3.687   0.565   -3.269  -0.936     -1.147     0.397
H24   1.341   -2.988  -2.697  0.812      0.678      -0.903
H25   0.310   -2.119  -0.734  1.565      0.376      -2.685
H26   -1.665  -1.604  0.382   -0.676     -1.010     -0.023
H27   -3.819  -0.253  -0.352  1.520      0.233      0.224
H28   -2.763  1.171   -0.089  0.199      2.368      0.346
H29   -2.208  -1.012  -2.030  -0.487     -1.679     -1.618
H30   -1.265  0.536   -1.768  0.326      -0.875     -0.328

Bond to hydrogen, length, relaxed length, force on H away from its neighbour:
C1–H17 1.153 1.090 -1.671
C1–H18 0.976 1.090 5.246
C1–H19 1.097 1.085 -0.631
N4–H20 0.905 1.004 6.318
C6–H21 1.219 1.079 -3.280
C8–H22 1.119 1.082 -1.232
C9–H23 1.119 1.080 -1.492
C12–H24 1.107 1.081 -0.707
C13–H25 1.205 1.080 -2.802
C14–H26 1.059 1.084 0.972
C15–H27 1.129 1.078 -1.496
C15–H28 1.023 1.081 2.383
C16–H29 1.022 1.079 2.315
C16–H30 1.093 1.080 -0.447